Geometry, computed (isolated molecules, Å, at the energy minimum)

54
C18H31NO3S
H -2.76 -0.45 5.22
C 1.84 0.17 -5.39
C -1.07 -1.08 -1.60
C 0.34 0.20 -5.03
H 2.92 -1.15 -4.02
H 1.34 0.91 1.52
H -2.63 2.21 3.73
C 1.77 0.18 0.84
H -0.29 -0.31 -5.77
C -2.64 1.11 3.75
H -1.87 -0.49 -3.49
H 0.10 1.90 3.98
H 2.80 0.49 0.62
H -3.53 0.76 3.24
H -0.62 -2.04 -1.84
H 2.05 -0.61 -6.13
C -0.39 -0.57 -0.30
C 0.98 0.15 -0.48
C -1.36 0.59 3.10
C 2.58 -0.11 -4.06
O -1.75 1.67 -0.46
C -2.49 0.61 5.18
C -0.23 -1.82 0.58
C -1.02 -0.21 -2.87
S -1.63 0.55 0.42
C -0.99 0.79 5.51
H -0.84 1.70 6.09
H 2.29 -1.92 0.93
H -1.14 0.84 -2.63
H -0.61 -0.04 6.11
H 0.41 -1.52 -3.77
H 2.28 -1.10 2.50
H 1.76 -1.55 -1.64
H -1.01 2.17 1.75
H 3.46 0.52 -3.92
O 0.45 -1.59 1.79
C 1.52 0.11 -2.98
H -3.14 1.13 5.89
C -0.28 0.89 4.15
H 0.77 1.18 -0.77
C 0.26 -0.44 -3.65
H -1.44 -0.49 2.97
H -1.21 -2.22 0.83
H 2.16 1.11 -5.83
H 1.38 1.19 -2.87
O -2.77 -0.27 0.73
H -2.11 -1.29 -1.35
H -0.02 1.23 -4.97
N -1.02 1.16 1.80
H 2.88 -0.24 -1.38
H 0.32 -2.56 -0.00
C 1.78 -1.16 1.53
C 1.84 -0.46 -1.61
H 0.57 0.20 4.05
SMILES: O=S(=O)(NC1CCCC1)[C@@]12CC[C@H]3CCC[C@@H]3C[C@@H]1CCOC2

48
C15H26N2O4S
H 4.15 -1.80 -2.25
H 1.73 -3.19 -0.52
C 3.52 -3.27 0.64
H 1.66 -1.52 1.90
C 2.83 -1.31 -0.56
H 5.48 -3.35 -0.33
H -0.04 -1.80 -1.69
H -0.69 3.25 -0.67
C 4.18 -1.78 -1.16
S -0.25 -2.20 1.06
C -2.04 -1.11 -1.52
O -0.62 -3.34 0.27
C -2.18 -0.57 -0.08
H -2.72 -1.23 0.59
O -0.82 -1.97 2.34
C -0.63 -0.75 0.02
O 0.18 0.25 0.55
C 2.27 -2.54 0.17
C -3.32 2.84 -0.60
N -0.56 -0.99 -1.41
H -3.03 3.67 -1.24
C -2.22 1.79 -0.64
C 4.44 -3.18 -0.58
H 2.15 -0.91 -1.31
H -1.96 4.78 0.89
H -3.93 2.52 1.43
C -1.15 2.85 1.38
O -2.72 0.70 0.13
H -2.04 1.47 -1.67
H -1.41 1.99 2.01
H -2.45 4.19 2.47
H -4.33 4.11 0.82
H -0.23 3.27 1.77
C 0.27 1.46 -0.20
H 0.44 1.21 -1.25
C -3.56 3.34 0.82
H 3.31 -4.28 0.97
H -2.47 -0.50 -2.31
H 4.98 -1.09 -0.88
H 1.16 1.95 0.20
H -4.24 2.41 -1.01
N 1.36 -2.25 1.27
H -2.38 -2.14 -1.60
H 2.99 -0.52 0.17
C -2.27 3.88 1.44
C -0.93 2.37 -0.05
H 3.96 -2.72 1.49
H 4.14 -3.95 -1.30
SMILES: O=S(=O)(NC1CCCC1)[C@@]12NC[C@@H]1O[C@H]1CCCC[C@H]1CO2

49
C15H28N2O3S
N 2.69 0.01 0.50
O 1.97 2.17 1.55
H -2.98 -1.87 -1.58
O -2.74 -2.35 0.40
H -5.27 -1.10 -1.26
C -0.31 -0.81 0.42
H 4.52 2.26 0.86
H 0.61 -1.39 0.35
H -0.48 2.52 1.49
C 3.54 0.78 -0.41
C 4.12 -0.11 -1.52
H 4.37 -1.08 -1.09
H -4.30 -3.39 -0.46
H -4.89 -1.37 1.76
C 4.78 1.43 0.21
S 1.63 0.78 1.49
H 6.63 2.00 -0.80
C -5.07 -1.79 0.77
C -3.52 -0.20 -0.37
H 0.29 1.11 -0.36
H 3.16 -0.73 1.01
H -0.82 -1.18 1.31
H -0.71 -2.01 -1.30
C 0.07 0.66 0.61
H -5.62 0.14 -0.05
H -4.03 -3.63 1.28
C -4.05 -2.88 0.49
H 5.17 2.72 -1.46
N -3.17 0.54 0.83
H -2.15 1.93 -0.36
C -0.92 1.53 1.37
H 3.40 -0.28 -2.31
O 1.55 -0.02 2.67
C -2.62 -1.40 -0.65
H 6.25 -0.05 -1.95
H -2.84 -0.09 1.55
C 5.59 1.81 -1.02
H -1.03 -0.31 -1.57
H -3.44 0.49 -1.22
C 5.39 0.62 -1.99
C -1.14 -1.12 -0.84
H -1.06 1.13 2.37
C -4.97 -0.70 -0.28
H 5.31 0.68 0.80
H 5.30 0.96 -3.02
H -6.08 -2.23 0.78
C -2.28 1.69 0.70
H 2.92 1.56 -0.84
H -2.76 2.56 1.15
SMILES: O=S(=O)(NC1CCCC1)[C@@H]1CCN[C@@H]2CCCO[C@@H]2CC1

49
C15H28N2O3S
H 1.94 0.73 0.40
C 1.70 2.54 3.22
S -1.42 0.88 2.49
C 2.85 1.57 3.55
H 1.00 2.69 4.04
C -2.01 0.61 -1.60
H -2.93 0.02 -1.51
C 1.04 1.91 1.99
N 0.11 -1.35 -0.53
H 1.02 -1.78 -0.56
C 3.18 0.83 2.23
H -0.44 1.08 -0.21
H 0.17 -0.24 -4.74
H 1.32 -1.61 -2.85
H -3.13 0.52 1.06
C -2.07 0.27 0.94
H 2.99 -0.24 2.33
H -1.23 -0.95 -5.57
H 0.40 2.61 1.46
C -1.00 -0.18 -2.40
H 0.52 -2.67 -4.92
N 0.20 0.76 2.36
O -1.79 2.26 2.57
H 0.67 -3.20 -2.44
H -0.09 0.43 -2.52
H 3.72 2.11 3.95
H 2.10 3.51 2.93
C 2.23 1.43 1.18
C -1.53 1.10 -0.23
H -2.27 1.47 -2.22
H 0.00 -1.73 1.50
H -2.43 -1.69 1.72
H -1.44 -2.17 -1.72
H -0.79 -2.97 0.52
H 0.55 0.17 3.11
C 0.40 -2.20 -2.81
C -0.21 -2.29 -4.20
C -0.69 -0.91 -4.63
H -1.06 -2.97 -4.20
H -1.85 2.13 -0.07
O -1.80 -0.04 3.52
H 4.22 0.94 1.94
H 2.55 0.86 4.32
C -0.62 -1.89 0.61
H 2.70 2.30 0.70
H -2.64 -1.53 -0.01
C -0.55 -1.53 -1.83
C -1.99 -1.25 0.82
O -1.59 -0.37 -3.68
SMILES: O=S(=O)(NC1CCCC1)[C@@H]1CCN[C@@H]2CCCO[C@H]2CC1

49
C15H28N2O3S
C -4.05 3.08 -1.03
C 1.36 0.27 0.40
H -0.31 -1.21 -1.62
C 4.42 -2.69 1.68
C 1.65 -2.68 0.97
C -0.04 0.39 -0.21
O 3.77 -1.54 1.17
H -4.76 3.27 -0.22
H -2.35 4.31 -3.54
C -1.80 3.11 -1.80
C 2.75 -1.89 0.24
S -1.05 1.30 0.94
C 3.46 -3.61 2.42
H -2.37 3.72 0.18
H -1.78 -0.67 -0.84
C -0.73 -0.91 -0.66
H -1.91 2.22 -2.42
C -3.96 4.25 -2.03
H -0.74 3.27 -1.60
H -2.02 5.24 -2.09
H 5.21 -2.33 2.34
O -1.43 0.44 2.02
H 1.32 -2.07 1.82
H 3.19 -0.06 -0.71
H -3.22 1.32 0.68
H 3.18 -2.55 -0.52
H -0.78 -1.82 1.31
H 0.00 1.05 -1.08
N -2.44 1.61 0.10
C -0.66 -2.13 0.27
H 3.98 -4.51 2.73
C 2.29 -0.61 -0.44
H -4.27 5.18 -1.56
C 2.27 -3.95 1.53
C -2.47 4.32 -2.46
H 3.10 -3.09 3.31
O -0.38 2.54 1.21
H 1.81 -0.90 -1.38
C -2.62 2.92 -0.53
H 1.77 1.28 0.49
N 0.53 -2.97 0.08
H -1.52 -2.76 0.02
H -4.34 2.16 -1.53
H 0.26 -3.93 0.21
H 1.52 -4.51 2.08
H -4.62 4.08 -2.88
H 1.28 -0.11 1.41
H 2.60 -4.58 0.69
H 4.89 -3.24 0.85
SMILES: O=S(=O)(NC1CCCC1)[C@@H]1CCN[C@H]2CCCO[C@@H]2CC1